## Conformers of C=C(O/C=N/[C@@]1(C)CC[C@H](B(O)OCN)N1)c1cc(C(=O)O)n[nH]1 (calculated, isolated molecules, atoms numbered as in the SMILES, hydrogens last, from a machine-learned potential, ±0.1 kcal/mol)

conformer  shape                                                                                                                                energy above the lowest (kcal/mol)
1          C1-C2-O3-C4 -136°; C2-O3-C4-N5 -158°; C4-N5-C6-C7 111°; C9-C10-B11-O12 -136°; C10-B11-O12-H36 -2°; hydrogen bond N15-H···O21 2.24 Å  0.00
2          C1-C2-O3-C4 125°; C2-O3-C4-N5 -14°; C4-N5-C6-C7 116°; C9-C10-B11-O12 -93°; C10-B11-O12-H36 178°                                      1.05
3          C1-C2-O3-C4 0°; C2-O3-C4-N5 -1°; C4-N5-C6-C7 93°; C9-C10-B11-O12 3°; C10-B11-O12-H36 178°                                            6.90
4          C1-C2-O3-C4 2°; C2-O3-C4-N5 1°; C4-N5-C6-C7 92°; C9-C10-B11-O12 -29°; C10-B11-O12-H36 -179°                                          8.12